Tautomeric equilibria (calculated, isolated molecules, 298.15 K, machine-learned potential, ±0.02 eV):

tautomer A: tautomer B, ΔH (A to B) (eV), ΔG (A to B) (eV), B at equilibrium (%)
CCC(O)=CC(=O)Cc1cccs1: CC=C(O)C=C(O)Cc1cccs1, 0.739, 0.696, <1
CCC(O)=CC(=O)Cc1cccs1: CCC(O)=CC(O)=Cc1cccs1, 0.646, 0.638, <1
CCC(O)=CC(=O)Cc1cccs1: CCC(=O)C=C(O)Cc1cccs1, -0.027, -0.035, 79
CCC(O)=CC(=O)Cc1cccs1: CCC(=O)CC(=O)Cc1cccs1, 0.067, 0.042, 16
CC(=O)Nc1cccc(C(=O)CCO)c1: C=C(O)Nc1cccc(C(O)=CCO)c1, 1.519, 1.546, <1
CC(=O)Nc1cccc(C(=O)CCO)c1: C=C(O)Nc1cccc(C(=O)CCO)c1, 1.065, 1.087, <1
CC(=O)Nc1cccc(C(=O)CCO)c1: CC(O)=Nc1cccc(C(O)=CCO)c1, 0.934, 0.960, <1
CC(=O)Nc1cccc(C(=O)CCO)c1: CC(=O)Nc1cccc(C(O)=CCO)c1, 0.511, 0.502, <1
CN1CCC(Cl)CC1=O: CN1CCC(Cl)C=C1O, 0.903, 0.914, <1
CCCSC[N+](=O)[O-]: CCCSC=[N+]([O-])O, 0.507, 0.489, <1
C#CN(C)c1nnc(S)s1: C#CN(C)c1n[nH]c(=S)s1, -0.240, -0.217, >99
Nc1ccc2nc(C3CC3)[nH]c2c1: Nc1ccc2[nH]c(C3CC3)nc2c1, 0.007, 0.005, 45